**Conformers of CO[C@H]1CCC[C@H](C(C)(C)C)O1, calculated (gas phase, atoms numbered as in the SMILES, hydrogens last, ±0.4 kJ/mol)**

conformer	shape	energy above the lowest (kJ/mol)
1	C1-O2-C3-C4 174°; C6-C7-C8-C9 -62°; O2 on C3 axial; C8 on C7 equatorial	0.0
2	C1-O2-C3-C4 171°; C6-C7-C8-C9 -66°	13.4
3	C1-O2-C3-C4 86°; C6-C7-C8-C9 60°; O2 on C3 axial; C8 on C7 equatorial	16.4
4	C1-O2-C3-C4 68°; C6-C7-C8-C9 -66°	30.0